**Reaction enthalpies from bond strengths (calculated, gas phase, 298.15 K, bond dissociation enthalpies in kJ/mol, ±2 kJ/mol)**

C=CCC(O)=NO + water (O) → hydrogen peroxide (OO) + C=CCC=NO
Broken: O-C in C=CCC(O)=NO 471.5, O-H in water (O) 496.4
Formed: O-O in hydrogen peroxide (OO) 209.5, C-H in C=CCC=NO 437.9
ΔH = 967.9 - 647.4 = 320.5 kJ/mol

C=CCC([SiH3])=NO + hydrogen bromide (Br) → C=CBr + CC([SiH3])=NO
Broken: C-C in C=CCC([SiH3])=NO 360.5, Br-H in hydrogen bromide (Br) 364.7
Formed: C-Br in C=CBr 333.9, C-H in CC([SiH3])=NO 366.7
ΔH = 725.2 - 700.6 = 24.6 kJ/mol

C=CC(C#CC)CC(C=C)CO + hydrogen fluoride (F) → CC#CF + C=CCCC(C=C)CO
Broken: C-C in C=CC(C#CC)CC(C=C)CO 453.6, F-H in hydrogen fluoride (F) 570.3
Formed: C-F in CC#CF 538.1, C-H in C=CCCC(C=C)CO 357.0
ΔH = 1023.9 - 895.1 = 128.8 kJ/mol

C=CC(C=C)CC(C=C)CC(=O)O + chloromethane (CCl) → C=CC(C=C)CC + C=CC(Cl)CC(=O)O
Broken: C-C in C=CC(C=C)CC(C=C)CC(=O)O 311.9, C-Cl in chloromethane (CCl) 349.7
Formed: C-C in C=CC(C=C)CC 377.3, C-Cl in C=CC(Cl)CC(=O)O 291.2
ΔH = 661.6 - 668.5 = -6.9 kJ/mol